Geometry, computed (gas phase, Å, at the energy minimum)

37
C11H18N5OPSi
N 1.00 -1.57 3.50
H -1.44 1.26 -2.70
P -1.19 -2.12 0.16
H -2.07 -4.24 1.04
N 2.16 1.29 -1.62
H 3.82 -1.23 -0.39
H -0.93 2.95 1.17
O 2.01 -1.46 1.42
H -1.66 2.97 -3.10
H -0.40 -3.53 -1.63
C 0.76 4.32 -1.31
H -0.17 2.13 -3.57
C -1.39 2.72 0.21
H 0.29 -4.08 -0.08
N -0.23 -1.87 3.89
H 0.95 -2.65 -0.91
H -1.90 1.76 0.29
C 1.01 0.47 0.32
C 3.03 -0.50 -0.47
H -2.98 -3.63 -0.36
H -2.15 3.48 0.02
H 1.22 4.61 -0.36
C 0.90 -1.64 2.18
H -0.48 -1.92 4.86
H 0.08 5.12 -1.61
H 1.56 4.24 -2.06
C -0.93 2.22 -2.79
C -2.48 -3.35 0.56
H 0.18 0.55 1.00
H -3.22 -2.89 1.22
N -1.11 -2.13 2.93
C 1.14 1.36 -0.76
C -0.41 -2.00 1.80
C 1.98 -0.49 0.46
N 3.11 0.37 -1.46
Si -0.13 2.69 -1.17
C 0.04 -3.21 -0.68
SMILES: CP(C)c1n[nH]nc1Oc1cnnc([Si](C)(C)C)c1